Tautomers, calculated (isolated molecules, 298.15 K, from a machine-learned potential, ±0.5 kcal/mol):

tautomer A                   tautomer B                   ΔH (A to B) (kcal/mol)  ΔG (A to B) (kcal/mol)  B at equilibrium (%)
OC(C=S)Nc1cccc(Cc2ccccc2)c1  O=C(CS)Nc1cccc(Cc2ccccc2)c1  -28.2                   -28.5                   >99
OC(=CS)Nc1cccc(Cc2ccccc2)c1  O=C(CS)Nc1cccc(Cc2ccccc2)c1  -19.3                   -19.6                   >99
OC(CS)=Nc1cccc(Cc2ccccc2)c1  O=C(CS)Nc1cccc(Cc2ccccc2)c1  -12.3                   -12.4                   >99
NC1C=CC(Br)=CC1=O            Nc1ccc(Br)cc1O               -23.3                   -22.7                   >99
CN(C=[N+]([O-])O)C(O)=CF     CN(C[N+](=O)[O-])C(=O)CF     -35.7                   -35.9                   >99
CN(C=[N+]([O-])O)C(=O)CF     CN(C[N+](=O)[O-])C(=O)CF     -13.3                   -13.2                   >99
CN(C[N+](=O)[O-])C(O)=CF     CN(C[N+](=O)[O-])C(=O)CF     -21.4                   -21.9                   >99